Calculated electron affinities of radicals (isolated molecules, 298.15 K, ±2 kJ/mol):

| radical | anion | electron affinity (kJ/mol) |
| --- | --- | --- |
| [CH2]C(=O)CC=CCC1CC1 | [CH2-]C(=O)CC=CCC1CC1 | 186 |
| CC(=O)[CH]C=CCC1CC1 | CC(=O)[CH-]C=CCC1CC1 | 170 |